# Computed conformers (gas phase, atoms numbered as in the SMILES, hydrogens last, from a machine-learned potential, ±0.1 kcal/mol)

## CO[C@@H]1C[C@@H]1/C=C/[S@@](C)=O

conformer  shape                                                  ΔE (kcal/mol)
1          C1-O2-C3-C4 154°; C4-C5-C6-C7 142°; C6-C7-S8-C9 -119°  0.00
2          C1-O2-C3-C4 154°; C4-C5-C6-C7 -23°; C6-C7-S8-C9 -118°  0.56
3          C1-O2-C3-C4 155°; C4-C5-C6-C7 144°; C6-C7-S8-C9 124°   0.75
4          C1-O2-C3-C4 -81°; C4-C5-C6-C7 143°; C6-C7-S8-C9 -115°  0.94

## CO[C@@H]1C[C@@H]1/C=C/[S@](C)=O

conformer  shape                                                 ΔE (kcal/mol)
1          C1-O2-C3-C4 153°; C4-C5-C6-C7 142°; C6-C7-S8-C9 117°  0.00
2          C1-O2-C3-C4 155°; C4-C5-C6-C7 -19°; C6-C7-S8-C9 118°  0.44
3          C1-O2-C3-C4 -82°; C4-C5-C6-C7 143°; C6-C7-S8-C9 120°  1.10
4          C1-O2-C3-C4 -83°; C4-C5-C6-C7 1°; C6-C7-S8-C9 114°    2.57

## CO[C@@H]1C[C@@H]1/C=C\[S@](C)=O

conformer  shape                                                 ΔE (kcal/mol)
1          C1-O2-C3-C4 155°; C4-C5-C6-C7 143°; C6-C7-S8-C9 129°  0.00
2          C1-O2-C3-C4 155°; C4-C5-C6-C7 150°; C6-C7-S8-C9 177°  0.69
3          C1-O2-C3-C4 -83°; C4-C5-C6-C7 144°; C6-C7-S8-C9 120°  0.71

## CO[C@@H]1C[C@@H]1/C=C/[Si](C)(C)C

conformer  shape                                                   ΔE (kcal/mol)
1          C1-O2-C3-C4 153°; C4-C5-C6-C7 145°; C6-C7-Si8-C9 120°   0.00
2          C1-O2-C3-C4 -81°; C4-C5-C6-C7 142°; C6-C7-Si8-C9 119°   0.96
3          C1-O2-C3-C4 153°; C4-C5-C6-C7 143°; C6-C7-Si8-C9 -176°  1.10
4          C1-O2-C3-C4 -82°; C4-C5-C6-C7 140°; C6-C7-Si8-C9 67°    2.14

## CO[C@@H]1C[C@@H]1/C=C/c1ccc(Cl)cc1

conformer  shape                                                  ΔE (kcal/mol)
1          C1-O2-C3-C4 154°; C4-C5-C6-C7 145°; C6-C7-C8-C9 172°   0.00
2          C1-O2-C3-C4 155°; C4-C5-C6-C7 144°; C6-C7-C8-C9 6°     0.01
3          C1-O2-C3-C4 154°; C4-C5-C6-C7 145°; C6-C7-C8-C9 11°    0.03
4          C1-O2-C3-C4 -81°; C4-C5-C6-C7 139°; C6-C7-C8-C9 -17°   0.93
5          C1-O2-C3-C4 153°; C4-C5-C6-C7 -12°; C6-C7-C8-C9 -162°  1.57

## CO[C@@H]1C[C@H]1/C=C/c1ccc(Cl)cc1

conformer  shape                                                 ΔE (kcal/mol)
1          C1-O2-C3-C4 153°; C4-C5-C6-C7 -10°; C6-C7-C8-C9 160°  0.00
2          C1-O2-C3-C4 -82°; C4-C5-C6-C7 -17°; C6-C7-C8-C9 -11°  0.31
3          C1-O2-C3-C4 151°; C4-C5-C6-C7 95°; C6-C7-C8-C9 180°   0.89
4          C1-O2-C3-C4 -83°; C4-C5-C6-C7 94°; C6-C7-C8-C9 10°    0.95